Molecules relaxed and distorted: computed positions (Å); atoms in the order of the SMILES, hydrogens last

## NC(=O)[C@H]1C=CC1

0.67 eV higher:
atom	x (Å)	y (Å)	z (Å)
N1	-1.00	-0.40	-1.65
C2	-0.99	-1.07	-0.39
O3	-1.77	-1.85	-0.01
C4	0.17	-0.65	0.51
C5	1.37	0.02	-0.15
C6	1.22	1.22	0.41
C7	-0.03	0.73	1.19
H8	-0.40	0.36	-1.83
H9	-1.79	-0.52	-2.12
H10	0.33	-1.46	1.21
H11	2.21	-0.38	-0.78
H12	1.73	2.10	0.56
H13	-0.96	1.27	0.91
H14	-0.07	0.70	2.29

Relaxed:
atom	x (Å)	y (Å)	z (Å)
N1	-0.99	-0.41	-1.64
C2	-0.96	-1.05	-0.43
O3	-1.80	-1.86	-0.10
C4	0.17	-0.64	0.48
C5	1.40	0.02	-0.11
C6	1.19	1.19	0.51
C7	-0.07	0.74	1.21
H8	-0.36	0.33	-1.84
H9	-1.80	-0.54	-2.22
H10	0.35	-1.47	1.17
H11	2.16	-0.35	-0.77
H12	1.73	2.13	0.52
H13	-0.99	1.24	0.92
H14	-0.01	0.68	2.29

## O=C(O)Cc1cccc(CO)c1

Relaxed:
atom	x (Å)	y (Å)	z (Å)
O1	-0.06	-2.72	2.15
C2	0.85	-2.49	1.41
O3	1.32	-3.40	0.52
C4	1.58	-1.18	1.30
C5	0.91	-0.30	0.27
C6	1.51	-0.05	-0.96
C7	0.87	0.75	-1.90
C8	-0.37	1.29	-1.62
C9	-0.99	1.04	-0.40
C10	-2.36	1.62	-0.10
O11	-2.48	2.98	-0.49
C12	-0.34	0.25	0.54
H13	0.76	-4.18	0.62
H14	2.62	-1.36	1.02
H15	1.55	-0.71	2.28
H16	2.48	-0.48	-1.18
H17	1.35	0.95	-2.85
H18	-0.88	1.92	-2.35
H19	-3.12	1.09	-0.68
H20	-2.59	1.48	0.96
H21	-1.81	3.47	-0.02
H22	-0.82	0.05	1.49

0.74 eV higher:
atom	x (Å)	y (Å)	z (Å)
O1	-0.02	-2.74	2.13
C2	0.84	-2.48	1.44
O3	1.33	-3.41	0.53
C4	1.60	-1.15	1.30
C5	0.90	-0.29	0.28
C6	1.54	-0.03	-0.93
C7	0.85	0.76	-1.90
C8	-0.37	1.28	-1.62
C9	-0.99	1.03	-0.45
C10	-2.38	1.62	-0.13
O11	-2.52	2.92	-0.49
C12	-0.32	0.22	0.55
H13	0.77	-4.24	0.64
H14	2.61	-1.37	1.03
H15	1.57	-0.71	2.24
H16	2.51	-0.51	-1.16
H17	1.32	0.95	-2.81
H18	-0.90	1.92	-2.35
H19	-3.14	1.10	-0.68
H20	-2.61	1.48	0.98
H21	-1.81	3.46	-0.02
H22	-0.85	0.02	1.47

## OCc1ccc(OO)o1

Relaxed:
atom	x (Å)	y (Å)	z (Å)
O1	-1.29	2.51	-0.60
C2	-0.04	2.11	-0.06
C3	-0.01	0.69	0.35
C4	0.05	0.05	1.54
C5	0.03	-1.35	1.26
C6	-0.06	-1.45	-0.09
O7	-0.19	-2.51	-0.89
O8	1.12	-2.73	-1.55
O9	-0.09	-0.22	-0.67
H10	-1.48	1.95	-1.35
H11	0.76	2.30	-0.78
H12	0.13	2.73	0.82
H13	0.10	0.52	2.50
H14	0.08	-2.18	1.95
H15	0.90	-2.42	-2.44

1.53 eV higher:
atom	x (Å)	y (Å)	z (Å)
O1	-1.27	2.44	-0.58
C2	0.01	2.16	-0.08
C3	-0.05	0.73	0.43
C4	-0.02	0.00	1.50
C5	0.09	-1.36	1.26
C6	-0.10	-1.46	-0.02
O7	-0.19	-2.46	-0.85
O8	1.12	-2.77	-1.58
O9	0.00	-0.28	-0.63
H10	-1.48	2.03	-1.37
H11	0.74	2.35	-0.76
H12	0.11	2.71	0.76
H13	0.19	0.56	2.52
H14	0.05	-2.15	1.93
H15	0.97	-2.42	-2.43